Vibrations, calculated (isolated molecules, harmonic)

C1C[C@@H]2[C@@H]3COC[C@@H]3N[C@@H]2C1, C9H15NO:

Vibrational wavenumbers, cm⁻¹: 69, 125, 186, 242, 283, 347, 423, 437, 514, 606, 617, 662, 728, 786, 799, 832, 859, 897, 900, 922, 931, 946, 958, 980, 1014, 1017, 1040, 1063, 1082, 1090, 1129, 1157, 1161, 1193, 1209, 1216, 1242, 1246, 1286, 1294, 1300, 1310, 1315, 1323, 1336, 1344, 1353, 1361, 1382, 1386, 1398, 1485, 1499, 1501, 1512, 1517, 1525, 3000, 3003, 3035, 3042, 3044, 3054, 3056, 3070, 3088, 3096, 3100, 3114, 3119, 3124, 3474
Zero-point energy: 620.6 kJ/mol
Entropy at 298.15 K (vibrations below 60 cm^-1 counted as 60): 381.6 J/(mol K)
Rotational constants (GHz): 2.172, 0.966, 0.832

C1C[C@@H]2[C@@H]3COC[C@@H]3N[C@H]2C1, C9H15NO:

Vibrational wavenumbers, cm⁻¹: 66, 95, 162, 230, 243, 340, 374, 440, 497, 567, 610, 623, 723, 761, 802, 817, 853, 871, 898, 924, 928, 954, 962, 987, 998, 1024, 1044, 1068, 1115, 1122, 1148, 1162, 1178, 1185, 1207, 1221, 1232, 1262, 1268, 1284, 1289, 1298, 1314, 1329, 1346, 1355, 1369, 1381, 1395, 1405, 1417, 1442, 1493, 1503, 1508, 1519, 1524, 2952, 2979, 3008, 3011, 3053, 3055, 3067, 3069, 3095, 3095, 3101, 3106, 3112, 3122, 3533
Zero-point energy: 619.0 kJ/mol
Entropy at 298.15 K (vibrations below 60 cm^-1 counted as 60): 388.8 J/(mol K)
Rotational constants (GHz): 2.248, 0.922, 0.789

C1C[C@@H]2[C@@H]3COC[C@H]3N[C@@H]2C1, C9H15NO:

Vibrational wavenumbers, cm⁻¹: 94, 130, 174, 215, 262, 356, 374, 429, 497, 561, 584, 649, 670, 697, 805, 835, 855, 891, 894, 922, 929, 948, 979, 1007, 1018, 1044, 1054, 1061, 1101, 1134, 1152, 1166, 1171, 1188, 1198, 1204, 1229, 1237, 1269, 1295, 1308, 1317, 1327, 1332, 1346, 1353, 1359, 1376, 1384, 1409, 1428, 1438, 1492, 1497, 1512, 1530, 1537, 2939, 3024, 3026, 3032, 3036, 3038, 3042, 3062, 3078, 3099, 3100, 3101, 3107, 3108, 3522
Zero-point energy: 619.3 kJ/mol
Entropy at 298.15 K (vibrations below 60 cm^-1 counted as 60): 383.4 J/(mol K)
Rotational constants (GHz): 2.322, 0.880, 0.730

C1C[C@@H]2[C@@H]3COC[C@H]3N[C@H]2C1, C9H15NO:

Vibrational wavenumbers, cm⁻¹: 114, 141, 163, 214, 248, 344, 357, 431, 444, 564, 594, 622, 672, 729, 766, 826, 872, 877, 889, 925, 951, 964, 976, 996, 1013, 1027, 1057, 1121, 1126, 1147, 1166, 1174, 1182, 1197, 1209, 1225, 1240, 1259, 1274, 1284, 1300, 1317, 1326, 1337, 1344, 1365, 1379, 1402, 1423, 1424, 1438, 1474, 1492, 1510, 1523, 1532, 1538, 2899, 2922, 3015, 3029, 3035, 3043, 3057, 3060, 3072, 3101, 3109, 3110, 3112, 3126, 3511
Zero-point energy: 620.3 kJ/mol
Entropy at 298.15 K (vibrations below 60 cm^-1 counted as 60): 383.5 J/(mol K)
Rotational constants (GHz): 2.605, 0.787, 0.642

C1C[C@@H]2N[C@@H]3NCS[C@@H]3[C@@H]2CN1, C8H15N3S:

Vibrational wavenumbers, cm⁻¹: 45, 111, 176, 221, 228, 262, 337, 363, 412, 459, 492, 503, 562, 612, 635, 694, 719, 729, 774, 814, 830, 865, 887, 904, 926, 976, 978, 1004, 1022, 1051, 1073, 1086, 1130, 1145, 1150, 1168, 1177, 1191, 1206, 1218, 1239, 1265, 1279, 1288, 1306, 1324, 1333, 1342, 1362, 1380, 1392, 1408, 1416, 1443, 1478, 1489, 1491, 1493, 1510, 1531, 2936, 2959, 2990, 3042, 3051, 3055, 3070, 3094, 3096, 3102, 3115, 3160, 3522, 3547, 3551
Zero-point energy: 629.2 kJ/mol
Entropy at 298.15 K (vibrations below 60 cm^-1 counted as 60): 410.0 J/(mol K)
Rotational constants (GHz): 1.640, 0.649, 0.534

C1C[C@@H]2N[C@@H]3NCS[C@@H]3[C@H]2CN1, C8H15N3S:

Vibrational wavenumbers, cm⁻¹: 61, 107, 158, 200, 255, 292, 333, 364, 398, 442, 464, 474, 517, 573, 633, 679, 706, 726, 768, 821, 836, 862, 891, 900, 918, 959, 976, 994, 1051, 1085, 1101, 1120, 1126, 1134, 1151, 1170, 1171, 1186, 1209, 1212, 1251, 1266, 1276, 1306, 1316, 1332, 1343, 1354, 1369, 1375, 1388, 1402, 1411, 1451, 1484, 1485, 1493, 1497, 1503, 1504, 2972, 2993, 3015, 3024, 3031, 3053, 3073, 3078, 3082, 3093, 3099, 3153, 3482, 3516, 3533
Zero-point energy: 628.2 kJ/mol
Entropy at 298.15 K (vibrations below 60 cm^-1 counted as 60): 412.8 J/(mol K)
Rotational constants (GHz): 1.662, 0.599, 0.480